# Bonds broken and formed, computed (isolated molecules, 298.15 K, bond dissociation enthalpies in kJ/mol, ±1.9 kJ/mol)

NCC#CCC(=O)O + [H][H] → CC#CCC(=O)O + N: ΔH -85.5 kJ/mol
  broken: C-N in NCC#CCC(=O)O 310.5, H-H in [H][H] 435.4
  formed: C-H in CC#CCC(=O)O 382.8, N-H in N 448.6